Bond strengths (calculated, isolated molecules, 298.15 K, ±0.02 eV)

[N-]=[N+]=NC(=O)CCCO

bond: radicals formed, bond dissociation enthalpy (eV)
- C-N: [N]=[N+]=[N-] + O=[C]CCCO, 3.404
- C-C: [N-]=[N+]=N[C]=O + [CH2]CCO, 3.952
- C-C: [CH2]C(=O)N=[N+]=[N-] + [CH2]CO, 3.732
- C-C: [CH2]CC(=O)N=[N+]=[N-] + [CH2]O, 3.781
- C-O: [CH2]CCC(=O)N=[N+]=[N-] + [OH], 4.124
- C-H: [N-]=[N+]=NC(=O)[CH]CCO + [H], 4.038
- C-H: [N-]=[N+]=NC(=O)C[CH]CO + [H], 4.295
- C-H: [N-]=[N+]=NC(=O)CC[CH]O + [H], 4.127
- O-H: [N-]=[N+]=NC(=O)CCC[O] + [H], 4.540

[N-]=[N+]=NC(=O)CCF

- C-N: [N]=[N+]=[N-] + O=[C]CCF, 3.412
- C-C: [N-]=[N+]=N[C]=O + [CH2]CF, 3.897
- C-C: [CH2]C(=O)N=[N+]=[N-] + [CH2]F, 3.749
- C-F: [CH2]CC(=O)N=[N+]=[N-] + [F], 4.847
- C-H: [N-]=[N+]=NC(=O)[CH]CF + [H], 4.100
- C-H: [N-]=[N+]=NC(=O)C[CH]F + [H], 4.352

[N-]=[N+]=NC(=O)CCc1ccccc1

- C-N: [N]=[N+]=[N-] + O=[C]CCc1ccccc1, 3.402
- C-C: [N-]=[N+]=N[C]=O + [CH2]Cc1ccccc1, 3.945
- C-C: [CH2]C(=O)N=[N+]=[N-] + [CH2]c1ccccc1, 3.184
- C-C: [CH2]CC(=O)N=[N+]=[N-] + [c]1ccccc1, 4.464
- C-H: [N-]=[N+]=NC(=O)[CH]Cc1ccccc1 + [H], 4.022
- C-H: [N-]=[N+]=NC(=O)C[CH]c1ccccc1 + [H], 3.899
- C-H: [N-]=[N+]=NC(=O)CCc1[c]cccc1 + [H], 4.870
- C-H: [N-]=[N+]=NC(=O)CCc1c[c]ccc1 + [H], 4.881
- C-H: [N-]=[N+]=NC(=O)CCc1cc[c]cc1 + [H], 4.896